## Tautomeric equilibria (calculated, gas phase, 298.15 K, ±0.02 eV)

tautomer A: tautomer B, ΔH (A to B) (eV), ΔG (A to B) (eV)
- C=C(O)Oc1ccc(C=O)nn1: CC(=O)Oc1ccc(C=O)nn1, -0.876, -0.924
- C=Cc1ccc(=NC(C)=O)[nH]n1: C=Cc1ccc(NC(C)=O)nn1, -0.158, -0.190
- CC=C1C=CC(=NC(C)=O)N=N1: C=Cc1ccc(NC(C)=O)nn1, -1.290, -1.282
- C=Cc1ccc(N=C(C)O)nn1: C=Cc1ccc(NC(C)=O)nn1, -0.222, -0.266
- C=Cc1ccc(NC(=C)O)nn1: C=Cc1ccc(NC(C)=O)nn1, -0.949, -0.990
- Cc1ccc(C=CC(=CO)C2CCC2)cc1: Cc1ccc(C=CC(C=O)C2CCC2)cc1, -0.172, -0.196
- C#CC(=O)C(O)OCS(C)(=O)=O: C#CC(O)C(=O)OCS(C)(=O)=O, -0.548, -0.543
- C#CC(O)=C(O)OCS(C)(=O)=O: C#CC(O)C(=O)OCS(C)(=O)=O, -0.775, -0.801
- COCCC(CCO)=C(O)O: COCCC(CCO)C(=O)O, -0.868, -0.878
- O=C1C=CC=C(OCCO)C1: OCCOc1cccc(O)c1, -0.637, -0.609
- O=NCC(OC(=O)c1nnns1)Oc1nc(C(F)F)c[nH]1: O=C(OC(C=NO)Oc1nc(C(F)F)c[nH]1)c1nnns1, -0.633, -0.619
- O=C(OC(C=NO)Oc1ncc(C(F)F)[nH]1)c1nnns1: O=C(OC(C=NO)Oc1nc(C(F)F)c[nH]1)c1nnns1, -0.054, -0.040
- O=NCC(OC(=O)c1nnns1)Oc1ncc(C(F)F)[nH]1: O=C(OC(C=NO)Oc1nc(C(F)F)c[nH]1)c1nnns1, -0.683, -0.666
- CC(O)=NCC(N)CC=O: CC(=O)NCC(N)CC=O, -0.555, -0.599
- C=C(O)NCC(N)CC=O: CC(=O)NCC(N)CC=O, -1.174, -1.219
- CC(=O)NCC(N)C=CO: CC(=O)NCC(N)CC=O, -0.272, -0.287
- CC(O)=NCC(N)C=CO: CC(=O)NCC(N)CC=O, -0.714, -0.805